**Bonds broken and formed (calculated, gas phase, 298.15 K, bond dissociation enthalpies in kcal/mol, from a machine-learned potential, ±0.6 kcal/mol)**

CC(=O)OC(CS(C)(=O)=O)=NO + CCl (chloromethane) -> CS(C)(=O)=O (dimethyl sulfone) + CC(=O)OC(CCl)=NO: ΔH 1.7 kcal/mol
  broken: S-C in CC(=O)OC(CS(C)(=O)=O)=NO 60.1, C-Cl in CCl (chloromethane) 83.6
  formed: S-C in CS(C)(=O)=O (dimethyl sulfone) 72.3, C-Cl in CC(=O)OC(CCl)=NO 69.7